Conformers (computed, isolated molecules, atoms numbered as in the SMILES, hydrogens last, from a machine-learned potential, ±0.4 kJ/mol)

O/N=C\[C@]1(Cl)CCCCSCC1:

{"conformer": "1", "shape": "H13-O1-N2-C3 178°; N2-C3-C4-Cl5 -70°", "energy_above_the_lowest_kj_per_mol": 0.0}
{"conformer": "2", "shape": "H13-O1-N2-C3 178°; N2-C3-C4-Cl5 -66°", "energy_above_the_lowest_kj_per_mol": 4.1}
{"conformer": "3", "shape": "H13-O1-N2-C3 180°; N2-C3-C4-Cl5 -148°", "energy_above_the_lowest_kj_per_mol": 4.9}
{"conformer": "4", "shape": "H13-O1-N2-C3 180°; N2-C3-C4-Cl5 175°", "energy_above_the_lowest_kj_per_mol": 7.7}

CSc1cccc(CCl)c1:

{"conformer": "1", "shape": "C1-S2-C3-C4 3°; C6-C7-C8-Cl9 -87°", "energy_above_the_lowest_kj_per_mol": 0.0}
{"conformer": "2", "shape": "C1-S2-C3-C4 123°; C6-C7-C8-Cl9 -95°", "energy_above_the_lowest_kj_per_mol": 3.7}
{"conformer": "3", "shape": "C1-S2-C3-C4 -61°; C6-C7-C8-Cl9 89°", "energy_above_the_lowest_kj_per_mol": 4.2}
{"conformer": "4", "shape": "C1-S2-C3-C4 -129°; C6-C7-C8-Cl9 -86°", "energy_above_the_lowest_kj_per_mol": 4.6}

CC[C@H]1CC[C@]23CN[C@H]2O[C@H](C[C@]2(F)COc4nnoc42)[C@H]3O1:

{"conformer": "1", "shape": "C1-C2-C3-C4 177°; O10-C11-C12-C13 66°; C11-C12-C13-F14 57°; C2 on C3 equatorial; C7 on C6 axial; C9 on C6 equatorial; C11 on C22 equatorial", "energy_above_the_lowest_kj_per_mol": 0.0}
{"conformer": "2", "shape": "C1-C2-C3-C4 64°; O10-C11-C12-C13 67°; C11-C12-C13-F14 57°; C2 on C3 equatorial; C7 on C6 axial; C9 on C6 equatorial; C11 on C22 equatorial", "energy_above_the_lowest_kj_per_mol": 2.3}
{"conformer": "3", "shape": "C1-C2-C3-C4 -62°; O10-C11-C12-C13 177°; C11-C12-C13-F14 -159°; C2 on C3 equatorial; C7 on C6 axial; C9 on C6 equatorial; C11 on C22 equatorial", "energy_above_the_lowest_kj_per_mol": 3.3}
{"conformer": "4", "shape": "C1-C2-C3-C4 -62°; O10-C11-C12-C13 65°; C11-C12-C13-F14 56°; C2 on C3 equatorial; C7 on C6 axial; C9 on C6 equatorial; C11 on C22 equatorial", "energy_above_the_lowest_kj_per_mol": 3.4}
{"conformer": "5", "shape": "C1-C2-C3-C4 176°; O10-C11-C12-C13 -43°; C11-C12-C13-F14 -175°; C2 on C3 equatorial; C7 on C6 axial; C9 on C6 equatorial; C11 on C22 equatorial", "energy_above_the_lowest_kj_per_mol": 5.7}

C[P@](CF)c1ccc(N)cc1OC(F)(F)F:

{"conformer": "1", "shape": "C1-P2-C3-F4 -48°; C1-P2-C5-C6 38°; C7-C8-N9-H24 157°; C10-C11-O12-C13 84°; C11-O12-C13-F14 -67°", "energy_above_the_lowest_kj_per_mol": 0.0}
{"conformer": "2", "shape": "C1-P2-C3-F4 -45°; C1-P2-C5-C6 50°; C7-C8-N9-H24 25°; C10-C11-O12-C13 -83°; C11-O12-C13-F14 68°", "energy_above_the_lowest_kj_per_mol": 1.5}
{"conformer": "3", "shape": "C1-P2-C3-F4 73°; C1-P2-C5-C6 -8°; C7-C8-N9-H24 26°; C10-C11-O12-C13 -71°; C11-O12-C13-F14 -48°", "energy_above_the_lowest_kj_per_mol": 4.3}
{"conformer": "4", "shape": "C1-P2-C3-F4 -49°; C1-P2-C5-C6 -144°; C7-C8-N9-H24 -25°; C10-C11-O12-C13 -44°; C11-O12-C13-F14 -42°", "energy_above_the_lowest_kj_per_mol": 6.1}
{"conformer": "5", "shape": "C1-P2-C3-F4 74°; C1-P2-C5-C6 47°; C7-C8-N9-H24 160°; C10-C11-O12-C13 -83°; C11-O12-C13-F14 67°", "energy_above_the_lowest_kj_per_mol": 9.3}

CO[C@H]1COC(=O)[C@@H]1c1cccs1:

{"conformer": "1", "shape": "C1-O2-C3-C4 168°; C6-C8-C9-C10 3°", "energy_above_the_lowest_kj_per_mol": 0.0}
{"conformer": "2", "shape": "C1-O2-C3-C4 167°; C6-C8-C9-C10 111°", "energy_above_the_lowest_kj_per_mol": 0.9}
{"conformer": "3", "shape": "C1-O2-C3-C4 80°; C6-C8-C9-C10 10°", "energy_above_the_lowest_kj_per_mol": 1.7}
{"conformer": "4", "shape": "C1-O2-C3-C4 76°; C6-C8-C9-C10 7°", "energy_above_the_lowest_kj_per_mol": 2.0}
{"conformer": "5", "shape": "C1-O2-C3-C4 170°; C6-C8-C9-C10 117°", "energy_above_the_lowest_kj_per_mol": 3.8}

NC(=O)N1CCCCC1:

{"conformer": "1", "shape": "H10-N1-C2-O3 146°; N1-C2-N4-C5 -171°", "energy_above_the_lowest_kj_per_mol": 0.0}
{"conformer": "2", "shape": "H10-N1-C2-O3 14°; N1-C2-N4-C5 -173°", "energy_above_the_lowest_kj_per_mol": 1.5}
{"conformer": "3", "shape": "H10-N1-C2-O3 146°; N1-C2-N4-C5 176°", "energy_above_the_lowest_kj_per_mol": 17.4}
{"conformer": "4", "shape": "H10-N1-C2-O3 -17°; N1-C2-N4-C5 169°", "energy_above_the_lowest_kj_per_mol": 18.4}